Geometry and vibrations of CC(=O)[C@](CN(C)C)(c1ccccn1)c1nnns1, C12H15N5OS (computed, isolated molecules, Å, at the energy minimum)

Harmonic vibrations (cm^-1): 38, 55, 61, 69, 75, 90, 94, 130, 137, 158, 204, 231, 243, 253, 274, 294, 306, 323, 359, 381, 410, 424, 464, 495, 536, 578, 598, 619, 628, 651, 696, 700, 735, 760, 787, 834, 849, 907, 919, 944, 986, 994, 1009, 1016, 1020, 1027, 1056, 1067, 1076, 1077, 1115, 1120, 1132, 1172, 1178, 1201, 1220, 1228, 1269, 1291, 1300, 1313, 1324, 1349, 1390, 1395, 1446, 1463, 1468, 1470, 1474, 1487, 1493, 1496, 1502, 1507, 1511, 1519, 1620, 1635, 1778, 2972, 2976, 3023, 3055, 3081, 3091, 3120, 3127, 3137, 3145, 3169, 3176, 3194, 3210, 3217
Zero-point energy: 701.0 kJ/mol
Entropy at 298.15 K (vibrations below 60 cm^-1 counted as 60): 577.7 J/(mol K)
Rotational constants (GHz): 0.452, 0.325, 0.296

34
CC(=O)[C@](CN(C)C)(c1ccccn1)c1nnns1 C12H15N5OS
N -1.3309 1.7155 -0.1558
H -3.3516 2.3007 0.1732
C -1.3667 0.5308 0.6880
H 1.1591 -2.8773 -3.5551
C -0.0638 -1.1265 2.0456
C 0.0211 -0.1157 0.8540
N 2.8586 1.7596 2.1697
C -2.3284 2.6891 0.2625
H -2.1532 2.9724 1.2989
C -1.4826 1.4209 -1.5742
S 1.0001 2.5793 0.7800
H -2.0603 -0.2298 0.3151
N 2.4337 2.8273 1.6160
N -0.4305 -1.7963 -0.7961
H 2.8066 -1.1483 -2.8005
C 0.9899 -2.2910 -2.6643
C -0.1543 -2.4899 -1.8999
H 0.5924 -3.0248 1.3647
C 0.9145 -2.2653 2.0770
O -0.9012 -0.9678 2.8990
H -2.4509 0.9498 -1.7905
C 1.0270 0.9339 1.2384
H 0.9252 -2.6871 3.0771
H 2.3220 0.1405 -0.7363
H -0.6944 0.7560 -1.9161
C 0.4426 -0.8606 -0.4047
N 2.0770 0.6572 1.9681
C 1.6268 -0.6062 -1.0904
H -0.8828 -3.2386 -2.1833
C 1.8988 -1.3317 -2.2438
H -1.6945 0.8196 1.6840
H -2.2436 3.5797 -0.3584
H -1.4138 2.3495 -2.1384
H 1.9084 -1.9248 1.7968